Geometry (computed, gas phase, Å, at the energy minimum)

SC/C=C\Br, C3H5BrS:

10
SC/C=C\Br C3H5BrS
H -1.1683 -1.2103 1.8855
S -0.1794 1.0205 -2.0231
Br 0.7415 -2.3516 0.7269
C 0.6257 0.7247 -0.4164
H -0.6302 -0.2287 -2.1817
H -1.0996 0.9978 0.9240
H 1.4354 0.0117 -0.5378
C -0.3515 0.2787 0.6122
C -0.4253 -0.9327 1.1562
H 1.0516 1.6897 -0.1457

Rotational constants (GHz): 6.309, 0.960, 0.883

Cl[C@@H](Cc1cccs1)[C@H]1CO1, C8H9ClOS:

20
Cl[C@@H](Cc1cccs1)[C@H]1CO1 C8H9ClOS
C 0.3142 2.4183 -2.3277
C -0.5226 0.4133 -1.1418
C -1.1029 -0.5407 1.1496
O 0.9236 -1.9135 1.2863
H 1.2882 -0.6780 -1.5479
H -2.3849 -0.4785 -0.5633
Cl -1.7701 0.9635 1.8586
H -1.0216 -1.5849 -0.6831
C 0.7734 -1.4688 2.6432
H 1.7018 -1.2449 3.1505
H 0.0286 -2.0052 3.2175
H -1.6514 -1.3595 1.6108
S -1.1144 1.9887 -1.4915
C 0.3448 -0.6306 1.5311
C 0.7358 0.2444 -1.6554
H 2.1864 1.4584 -2.8084
H 0.9593 0.2111 1.2345
C -1.3194 -0.5847 -0.3619
H 0.4116 3.3961 -2.7675
C 1.2196 1.3954 -2.3337

Rotational constants (GHz): 1.329, 0.611, 0.473

C#Cc1ccc2cccc(O)c2c1, C12H8O:

21
C#Cc1ccc2cccc(O)c2c1 C12H8O
O -1.0390 1.0963 2.4195
H -1.2722 -2.9018 -0.9621
C -2.0004 -1.0080 1.7706
C 1.3824 0.0569 -1.8171
C -1.1360 0.0373 1.5679
H 0.6503 1.9528 0.9131
H 3.7984 3.9199 -1.4975
H 0.4822 -1.8066 -2.3141
H -2.7353 -2.8901 1.0242
C 0.5198 -0.9846 -1.6118
H 2.0342 0.0721 -2.6786
C 1.4364 1.1374 -0.8974
C 3.1199 3.1218 -1.3274
C -0.2804 0.0656 0.4333
C 2.3460 2.2171 -1.1258
H -2.6460 -1.0141 2.6397
C -1.2368 -2.0841 -0.2558
H -1.6526 0.9662 3.1457
C 0.6144 1.1352 0.2094
C -2.0479 -2.0751 0.8479
C -0.3377 -1.0140 -0.4837

Rotational constants (GHz): 1.667, 0.590, 0.436